## Bond dissociation enthalpy by substituent (calculated, gas phase, 298.15 K, ±3 kJ/mol)

| substituent | molecule | product | bond dissociation enthalpy (kJ/mol) |
| --- | --- | --- | --- |
| ethynyl | C#Cc1cccc(C(=O)CC(=O)OC)c1 | C#Cc1cccc(C(=O)[CH]C(=O)OC)c1 + [H] | 399 |
| hydroxy | COC(=O)CC(=O)c1cccc(O)c1 | COC(=O)[CH]C(=O)c1cccc(O)c1 + [H] | 401 |
| chloro | COC(=O)CC(=O)c1cccc(Cl)c1 | COC(=O)[CH]C(=O)c1cccc(Cl)c1 + [H] | 399 |
| cyano | COC(=O)CC(=O)c1cccc(C#N)c1 | COC(=O)[CH]C(=O)c1cccc(C#N)c1 + [H] | 397 |
| fluoro | COC(=O)CC(=O)c1cccc(F)c1 | COC(=O)[CH]C(=O)c1cccc(F)c1 + [H] | 400 |
| aminomethyl | COC(=O)CC(=O)c1cccc(CN)c1 | COC(=O)[CH]C(=O)c1cccc(CN)c1 + [H] | 401 |
| mercapto | COC(=O)CC(=O)c1cccc(S)c1 | COC(=O)[CH]C(=O)c1cccc(S)c1 + [H] | 401 |
| methylsulfonyl | COC(=O)CC(=O)c1cccc(S(C)(=O)=O)c1 | COC(=O)[CH]C(=O)c1cccc(S(C)(=O)=O)c1 + [H] | 402 |